**Bonds broken and formed, calculated (isolated molecules, 298.15 K, bond dissociation enthalpies in kcal/mol, ±0.6 kcal/mol)**

CC(C)CC(C)Cc1ccccc1 + Cl → CC(C)CC(C)Cl + Cc1ccccc1
Broken: C-C in CC(C)CC(C)Cc1ccccc1 75.8, Cl-H in Cl 103.0
Formed: C-Cl in CC(C)CC(C)Cl 85.5, C-H in Cc1ccccc1 89.5
ΔH = 178.8 - 175.0 = 3.8 kcal/mol